**Conformers, calculated (gas phase, atoms numbered as in the SMILES, hydrogens last, from a machine-learned potential, ±0.4 kJ/mol)**

**CC(=O)O[C@@H]1C=CCC[C@@H]1C**

conformer  shape                                 energy above the lowest (kJ/mol)
1          C1-C2-O4-C5 -180°; C2-O4-C5-C6 -133°  0.0
2          C1-C2-O4-C5 -179°; C2-O4-C5-C6 -159°  2.2
3          C1-C2-O4-C5 179°; C2-O4-C5-C6 -80°    3.9
4          C1-C2-O4-C5 -176°; C2-O4-C5-C6 60°    18.3
5          C1-C2-O4-C5 -179°; C2-O4-C5-C6 42°    21.7

**CC(=O)O[C@@H]1C=CCC[C@H]1C**

conformer  shape                                 energy above the lowest (kJ/mol)
1          C1-C2-O4-C5 -180°; C2-O4-C5-C6 -81°   0.0
2          C1-C2-O4-C5 -180°; C2-O4-C5-C6 -155°  2.7
3          C1-C2-O4-C5 -179°; C2-O4-C5-C6 60°    11.2
4          C1-C2-O4-C5 -178°; C2-O4-C5-C6 63°    23.2
5          C1-C2-O4-C5 -6°; C2-O4-C5-C6 -86°     29.9

**N[C@@H]1CCN(Cl)C1**

conformer  shape              energy above the lowest (kJ/mol)
1          H8-N1-C2-C3 63°    0.0
2          H8-N1-C2-C3 174°   3.1
3          H8-N1-C2-C3 66°    3.3
4          H8-N1-C2-C3 174°   4.2
5          H8-N1-C2-C3 -175°  6.1

**Cc1ccc(C2=C[C@@H](CC#N)C2)cc1**

conformer  shape                                energy above the lowest (kJ/mol)
1          C4-C5-C6-C7 180°; C7-C8-C9-C10 170°  0.0
2          C4-C5-C6-C7 0°; C7-C8-C9-C10 51°     1.8

**CC(=O)CNC(=S)NBr**

conformer  shape                                                                     energy above the lowest (kJ/mol)
1          C1-C2-C4-N5 -179°; C2-C4-N5-C6 -178°; C4-N5-C6-S7 0°; N5-C6-N8-Br9 -28°   0.0
2          C1-C2-C4-N5 -161°; C2-C4-N5-C6 78°; C4-N5-C6-S7 9°; N5-C6-N8-Br9 29°      8.9
3          C1-C2-C4-N5 -10°; C2-C4-N5-C6 89°; C4-N5-C6-S7 -1°; N5-C6-N8-Br9 29°      12.7
4          C1-C2-C4-N5 177°; C2-C4-N5-C6 -148°; C4-N5-C6-S7 157°; N5-C6-N8-Br9 -57°  20.0
5          C1-C2-C4-N5 -178°; C2-C4-N5-C6 -173°; C4-N5-C6-S7 -5°; N5-C6-N8-Br9 163°  23.2

**NC[C@@H]1CC[C@H]1c1ccc(N)cc1**

conformer  shape                                                                        energy above the lowest (kJ/mol)
1          H14-N1-C2-C3 63°; N1-C2-C3-C4 172°; C5-C6-C7-C8 -127°; C9-C10-N11-H26 -155°  0.0
2          H14-N1-C2-C3 57°; N1-C2-C3-C4 -68°; C5-C6-C7-C8 50°; C9-C10-N11-H26 -156°    1.7
3          H14-N1-C2-C3 -63°; N1-C2-C3-C4 177°; C5-C6-C7-C8 113°; C9-C10-N11-H26 155°   2.5
4          H14-N1-C2-C3 57°; N1-C2-C3-C4 -66°; C5-C6-C7-C8 -48°; C9-C10-N11-H26 28°     4.6
5          H14-N1-C2-C3 180°; N1-C2-C3-C4 -69°; C5-C6-C7-C8 124°; C9-C10-N11-H26 155°   4.7